Calculated bond strengths (gas phase, 298.15 K, some bonds left out, from a machine-learned potential, ±2 kJ/mol)

O=S(=O)(NC1CCCOC1)C1NCCC(Br)N1

bond: radicals formed; bond dissociation enthalpy (kJ/mol)
- C-S: O=[S](=O)NC1CCCOC1 + BrC1CCN[CH]N1; 278.7
- C-H: O=S(=O)(NC1CCCOC1)C1N[CH]CC(Br)N1 + [H] (hydrogen atom); 389.5
- C-H: O=S(=O)(NC1CCCOC1)C1NCC[C](Br)N1 + [H] (hydrogen atom); 392.7
- C-H: O=S(=O)(NC1[CH]OCCC1)C1NCCC(Br)N1 + [H] (hydrogen atom); 403.2
- C-H: O=S(=O)(NC1CC[CH]OC1)C1NCCC(Br)N1 + [H] (hydrogen atom); 404.3
- C-H: O=S(=O)(N[C]1CCCOC1)C1NCCC(Br)N1 + [H] (hydrogen atom); 413.2
- C-H: O=S(=O)(NC1[CH]CCOC1)C1NCCC(Br)N1 + [H] (hydrogen atom); 423.1
- C-H: O=S(=O)(NC1C[CH]COC1)C1NCCC(Br)N1 + [H] (hydrogen atom); 425.5
- N-H: O=S(=O)([N]C1CCCOC1)C1NCCC(Br)N1 + [H] (hydrogen atom); 434.0

C[Si](C)(C)COC(=O)CC(F)(F)F

- C-O: [CH2][Si](C)(C)C + [O]C(=O)CC(F)(F)F; 361.4
- C-Si: C[Si](C)C + [CH2]OC(=O)CC(F)(F)F; 369.3
- C-O: C[Si](C)(C)C[O] + O=[C]CC(F)(F)F; 383.5
- C-C: C[Si](C)(C)CO[C]=O + [CH2]C(F)(F)F; 387.2
- C-Si: [CH3] (methyl radical) + C[Si](C)COC(=O)CC(F)(F)F; 391.5
- C-C: [CH2]C(=O)OC[Si](C)(C)C + F[C](F)F; 394.2
- C-H: C[Si](C)(C)[CH]OC(=O)CC(F)(F)F + [H] (hydrogen atom); 395.9
- C-H: C[Si](C)(C)COC(=O)[CH]C(F)(F)F + [H] (hydrogen atom); 420.3
- C-H: [CH2][Si](C)(C)COC(=O)CC(F)(F)F + [H] (hydrogen atom); 423.2
- C-F: C[Si](C)(C)COC(=O)C[C](F)F + [F] (fluorine atom); 530.3

O=C(CC(F)(F)F)OCCO

- C-C: [CH2]OC(=O)CC(F)(F)F + [CH2]O; 366.6
- C-H: O=C(CC(F)(F)F)OC[CH]O + [H] (hydrogen atom); 382.8
- C-O: [O]C(=O)CC(F)(F)F + [CH2]CO; 386.0
- C-C: O=[C]OCCO + [CH2]C(F)(F)F; 386.9
- C-C: [CH2]C(=O)OCCO + F[C](F)F; 390.0
- C-O: [CH2]COC(=O)CC(F)(F)F + [OH] (hydroxyl radical); 399.3
- C-H: O=C(CC(F)(F)F)O[CH]CO + [H] (hydrogen atom); 417.3
- C-O: O=[C]CC(F)(F)F + [O]CCO; 417.9
- C-H: O=C([CH]C(F)(F)F)OCCO + [H] (hydrogen atom); 420.0
- O-H: [O]CCOC(=O)CC(F)(F)F + [H] (hydrogen atom); 446.7
- C-F: O=C(C[C](F)F)OCCO + [F] (fluorine atom); 528.3